Calculated conformers (gas phase, atoms numbered as in the SMILES, hydrogens last, ±0.1 kcal/mol)

**COc1ccc(/N=C/C=C/OC(C)=O)cc1**

conformer: shape, ΔE (kcal/mol)
1: C1-O2-C3-C4 -1°; C5-C6-N7-C8 40°; N7-C8-C9-C10 -180°; C9-C10-O11-C12 179°; C10-O11-C12-C13 180°, 0.00
2: C1-O2-C3-C4 179°; C5-C6-N7-C8 39°; N7-C8-C9-C10 -179°; C9-C10-O11-C12 -177°; C10-O11-C12-C13 -178°, 0.06
3: C1-O2-C3-C4 1°; C5-C6-N7-C8 145°; N7-C8-C9-C10 -11°; C9-C10-O11-C12 178°; C10-O11-C12-C13 -180°, 2.72
4: C1-O2-C3-C4 179°; C5-C6-N7-C8 -143°; N7-C8-C9-C10 6°; C9-C10-O11-C12 -178°; C10-O11-C12-C13 178°, 2.75

**COc1ccc(/N=C\C=C\OC(C)=O)cc1**

1: C1-O2-C3-C4 179°; C5-C6-N7-C8 122°; N7-C8-C9-C10 178°; C9-C10-O11-C12 -179°; C10-O11-C12-C13 -180°, 0.00
2: C1-O2-C3-C4 2°; C5-C6-N7-C8 125°; N7-C8-C9-C10 178°; C9-C10-O11-C12 -180°; C10-O11-C12-C13 -180°, 0.01
3: C1-O2-C3-C4 -179°; C5-C6-N7-C8 -89°; N7-C8-C9-C10 -180°; C9-C10-O11-C12 -180°; C10-O11-C12-C13 180°, 0.30
4: C1-O2-C3-C4 -1°; C5-C6-N7-C8 -63°; N7-C8-C9-C10 -179°; C9-C10-O11-C12 -175°; C10-O11-C12-C13 -179°, 0.44